Tautomers (computed, gas phase, 298.15 K, ±1.5 kJ/mol):

tautomer A	tautomer B	ΔH (A to B) (kJ/mol)	ΔG (A to B) (kJ/mol)
NC(O)=C1NCCS1	NC(=O)C1NCCS1	-87.9	-88.2
N=C(O)C1NCCS1	NC(=O)C1NCCS1	-51.6	-54.1
C#CC1=CCC(=O)O1	C#Cc1ccc(O)o1	36.9	36.4